Heats of reaction, computed (gas phase, 298.15 K, machine-learned potential, ±5 kJ/mol)

reaction: type | ΔH (kJ/mol) | ΔG (kJ/mol)
- CC(C)c1ncc(F)cc1OCC=Nc1ccc([Si](C)(C)C)nc1 + ClCl ⇌ CC(C)(Cl)c1ncc(F)cc1OCC=Nc1ccc([Si](C)(C)C)nc1 + Cl: chlorination of a saturated carbon | -122 | -118
- CC(C)c1ncc(F)cc1OCC=Nc1ccc([Si](C)(C)C)nc1 + ClCl ⇌ CC(C)c1ncc(F)cc1OC(Cl)C=Nc1ccc([Si](C)(C)C)nc1 + Cl: chlorination of a saturated carbon | -122 | -118
- CC(C)c1ncc(F)cc1OCC=Nc1ccc([Si](C)(C)C)nc1 + O[N+](=O)[O-] ⇌ CC(C)c1nc([N+](=O)[O-])c(F)cc1OCC=Nc1ccc([Si](C)(C)C)nc1 + O: nitration of the aromatic ring with nitric acid | -102 | -96
- CC(C)c1ncc(F)cc1OCC=Nc1ccc([Si](C)(C)C)nc1 + C ⇌ C=Nc1ccc([Si](C)(C)C)nc1 + CCOc1cc(F)cnc1C(C)C: exchange of groups with methane | 24 | 6